**Conformers of O=C(Nc1nnon1)[C@H]1CCCC[C@H]2[C@H](CC[C@@H]2F)C1, calculated (isolated molecules, atoms numbered as in the SMILES, hydrogens last, machine-learned potential, ±0.4 kJ/mol)**

conformer: shape | relative energy (kJ/mol)
1: O1-C2-N3-C4 175°; C2-N3-C4-N5 -174°; O1-C2-C9-C10 -24° | 0.0
2: O1-C2-N3-C4 -171°; C2-N3-C4-N5 171°; O1-C2-C9-C10 -103° | 0.7
3: O1-C2-N3-C4 -175°; C2-N3-C4-N5 176°; O1-C2-C9-C10 -102° | 1.4
4: O1-C2-N3-C4 3°; C2-N3-C4-N5 177°; O1-C2-C9-C10 -100° | 2.3
5: O1-C2-N3-C4 178°; C2-N3-C4-N5 -177°; O1-C2-C9-C10 -25° | 3.7